# Vibrations (computed, isolated molecules, harmonic)

## C#CC[C@@H](C=C)OC(=O)CCC(=O)O, C10H12O4

Vibrational wavenumbers, cm⁻¹: 17, 32, 45, 61, 64, 88, 103, 141, 168, 240, 260, 285, 325, 340, 352, 386, 480, 500, 508, 545, 609, 637, 642, 643, 658, 695, 710, 830, 854, 906, 954, 962, 971, 978, 1011, 1014, 1029, 1086, 1093, 1166, 1171, 1205, 1248, 1254, 1267, 1313, 1319, 1326, 1355, 1379, 1414, 1436, 1460, 1467, 1470, 1480, 1702, 1790, 1814, 2179, 3055, 3068, 3076, 3099, 3111, 3121, 3136, 3149, 3164, 3244, 3464, 3774
Zero-point energy: 538 kJ/mol
Entropy at 298.15 K (vibrations below 60 cm^-1 counted as 60): 522.6 J/(mol K)
Rotational constants (GHz): 1.292, 0.341, 0.293

## C[C@@]1([N+](=O)[O-])CCC[C@@H](F)C1, C7H12FNO2

Vibrational wavenumbers, cm⁻¹: 33, 119, 128, 232, 246, 258, 267, 335, 355, 378, 407, 432, 478, 545, 552, 598, 743, 789, 854, 870, 891, 909, 935, 968, 1007, 1044, 1064, 1082, 1120, 1157, 1165, 1199, 1238, 1281, 1298, 1316, 1341, 1355, 1383, 1384, 1394, 1413, 1417, 1426, 1474, 1484, 1499, 1502, 1508, 1513, 1601, 3036, 3040, 3046, 3048, 3053, 3074, 3098, 3106, 3124, 3130, 3134, 3140
Zero-point energy: 508 kJ/mol
Entropy at 298.15 K (vibrations below 60 cm^-1 counted as 60): 411.1 J/(mol K)
Rotational constants (GHz): 1.621, 0.895, 0.815